Calculated positions (Å), relaxed molecules. Atoms in the order of the SMILES, hydrogens last

C=C[C@H](S/C=C/CC#N)C(C)C

atom x y z
C1 -2.11 0.85 0.19
C2 -1.27 0.21 -0.63
C3 -0.27 -0.79 -0.16
S4 1.43 -0.18 -0.46
C5 1.43 1.19 0.63
C6 2.45 2.05 0.74
C7 2.46 3.20 1.71
C8 1.24 3.29 2.51
N9 0.27 3.32 3.13
C10 -0.40 -2.18 -0.81
C11 -1.71 -2.83 -0.38
C12 -0.28 -2.15 -2.33
H13 -2.11 0.66 1.26
H14 -2.81 1.58 -0.18
H15 -1.27 0.43 -1.69
H16 -0.36 -0.92 0.93
H17 0.54 1.30 1.24
H18 3.33 1.95 0.13
H19 3.31 3.13 2.39
H20 2.57 4.15 1.17
H21 0.43 -2.78 -0.41
H22 -1.79 -2.89 0.70
H23 -2.56 -2.26 -0.75
H24 -1.77 -3.84 -0.78
H25 -0.29 -3.17 -2.72
H26 0.64 -1.67 -2.66
H27 -1.12 -1.62 -2.77

Angles: C1–C2–C3 123°, C2–C3–S4 110°, C2–C3–C10 115°, S4–C3–C10 108°, C3–S4–C5 99°, S4–C5–C6 124°, C5–C6–C7 123°, C6–C7–C8 113°, C7–C8–N9 178°, C3–C10–C11 110°, C3–C10–C12 113°, C11–C10–C12 111°

O=C(O)[C@H]1C=C(c2ccccc2)C1

atom x y z
O1 0.01 -3.07 -2.43
C2 -0.51 -3.24 -1.36
O3 -0.50 -4.43 -0.72
C4 -1.19 -2.19 -0.52
C5 -0.30 -1.60 0.56
C6 -0.34 -0.36 0.04
C7 0.21 0.94 0.40
C8 -0.06 2.06 -0.38
C9 0.46 3.30 -0.04
C10 1.26 3.44 1.09
C11 1.54 2.32 1.87
C12 1.02 1.08 1.54
C13 -1.23 -0.76 -1.12
H14 -0.01 -5.03 -1.30
H15 -2.14 -2.58 -0.16
H16 0.17 -2.04 1.42
H17 -0.68 1.95 -1.26
H18 0.23 4.17 -0.65
H19 1.66 4.40 1.36
H20 2.17 2.42 2.75
H21 1.24 0.22 2.15
H22 -0.78 -0.69 -2.11
H23 -2.22 -0.31 -1.13

Angles: O1–C2–O3 123°, O1–C2–C4 126°, O3–C2–C4 111°, C2–C4–C5 114°, C2–C4–C13 116°, C5–C4–C13 86°, C4–C5–C6 94°, C5–C6–C7 136°, C5–C6–C13 94°, C7–C6–C13 130°, C6–C7–C8 120°, C6–C7–C12 120°, C8–C7–C12 119°, C7–C8–C9 121°, C8–C9–C10 120°, C9–C10–C11 119°, C10–C11–C12 121°, C7–C12–C11 120°, C4–C13–C6 86°

CO[C@H]1N[C@H]1CF

atom x y z
C1 -0.93 -2.11 0.12
O2 -0.52 -0.88 0.70
C3 0.63 -0.40 0.10
N4 0.47 0.21 -1.20
C5 0.79 1.05 -0.03
C6 -0.28 1.98 0.42
F7 -0.16 3.18 -0.27
H8 -0.16 -2.88 0.24
H9 -1.14 -1.97 -0.94
H10 -1.83 -2.42 0.63
H11 1.51 -1.02 0.27
H12 1.29 0.06 -1.78
H13 1.80 1.44 0.05
H14 -1.26 1.56 0.21
H15 -0.19 2.20 1.48

Angles: C1–O2–C3 111°, O2–C3–N4 116°, O2–C3–C5 118°, N4–C3–C5 61°, C3–N4–C5 60°, C3–C5–N4 59°, C3–C5–C6 121°, N4–C5–C6 116°, C5–C6–F7 109°

CC(=O)C[C@](N)(O)C(C)(C)C

atom x y z
C1 -1.07 -1.31 3.33
C2 -0.99 -0.21 2.31
O3 -1.44 0.90 2.54
C4 -0.33 -0.58 1.00
C5 -0.11 0.59 0.03
N6 0.83 1.50 0.65
O7 -1.37 1.21 -0.25
C8 0.44 0.12 -1.34
C9 -0.60 -0.72 -2.08
C10 1.71 -0.70 -1.16
C11 0.76 1.34 -2.21
H12 -1.47 -2.22 2.88
H13 -0.06 -1.54 3.69
H14 -1.69 -1.00 4.17
H15 -0.96 -1.33 0.53
H16 0.62 -1.06 1.23
H17 0.93 2.32 0.08
H18 0.46 1.81 1.54
H19 -1.71 1.51 0.60
H20 -1.52 -0.15 -2.26
H21 -0.86 -1.63 -1.53
H22 -0.19 -1.03 -3.04
H23 2.16 -0.89 -2.14
H24 2.44 -0.17 -0.55
H25 1.51 -1.67 -0.71
H26 1.63 1.89 -1.83
H27 1.00 1.01 -3.22
H28 -0.09 2.02 -2.26

Angles: C1–C2–O3 121°, C1–C2–C4 116°, O3–C2–C4 123°, C2–C4–C5 115°, C4–C5–N6 108°, C4–C5–O7 109°, C4–C5–C8 112°, N6–C5–O7 113°, N6–C5–C8 110°, O7–C5–C8 106°, C5–C8–C9 111°, C5–C8–C10 111°, C5–C8–C11 110°, C9–C8–C10 109°, C9–C8–C11 108°, C10–C8–C11 109°

Cc1ccc(C2=CC(=O)C=CC2=O)cc1

atom x y z
C1 3.76 1.92 -1.28
C2 2.48 1.26 -0.87
C3 1.27 1.96 -0.87
C4 0.10 1.36 -0.45
C5 0.09 0.03 -0.02
C6 -1.19 -0.60 0.38
C7 -2.34 -0.36 -0.29
C8 -3.63 -0.95 0.11
O9 -4.65 -0.70 -0.52
C10 -3.65 -1.85 1.27
C11 -2.52 -2.11 1.94
C12 -1.22 -1.51 1.57
O13 -0.23 -1.75 2.23
C14 1.29 -0.68 -0.02
C15 2.46 -0.07 -0.45
H16 4.40 1.22 -1.82
H17 4.31 2.26 -0.41
H18 3.57 2.78 -1.92
H19 1.26 2.99 -1.19
H20 -0.82 1.93 -0.44
H21 -2.36 0.27 -1.17
H22 -4.60 -2.27 1.54
H23 -2.49 -2.77 2.81
H24 1.31 -1.71 0.31
H25 3.38 -0.64 -0.45

Angles: C1–C2–C3 121°, C1–C2–C15 121°, C3–C2–C15 118°, C2–C3–C4 121°, C3–C4–C5 121°, C4–C5–C6 120°, C4–C5–C14 119°, C6–C5–C14 122°, C5–C6–C7 122°, C5–C6–C12 119°, C7–C6–C12 119°, C6–C7–C8 123°, C7–C8–O9 121°, C7–C8–C10 118°, O9–C8–C10 121°, C8–C10–C11 120°, C10–C11–C12 123°, C6–C12–C11 118°, C6–C12–O13 122°, C11–C12–O13 120°, C5–C14–C15 120°, C2–C15–C14 122°

C#CC[C@H](/C=C/[S@](C)=O)OC=C

atom x y z
C1 -3.01 0.45 -2.81
C2 -2.45 1.05 -1.93
C3 -1.74 1.75 -0.87
C4 -0.37 1.13 -0.58
C5 -0.50 -0.30 -0.15
C6 -0.23 -0.75 1.07
S7 -0.50 -2.45 1.45
C8 1.22 -2.83 1.81
O9 -0.84 -3.14 0.18
O10 0.21 1.95 0.42
C11 1.57 1.93 0.53
C12 2.43 1.14 -0.10
H13 -3.51 -0.08 -3.59
H14 -1.59 2.79 -1.14
H15 -2.33 1.73 0.05
H16 0.23 1.18 -1.49
H17 -0.87 -1.01 -0.89
H18 0.13 -0.11 1.88
H19 1.56 -2.23 2.65
H20 1.81 -2.63 0.92
H21 1.26 -3.89 2.06
H22 1.89 2.68 1.24
H23 3.49 1.28 0.09
H24 2.14 0.36 -0.80

Angles: C1–C2–C3 178°, C2–C3–C4 112°, C3–C4–C5 111°, C3–C4–O10 105°, C5–C4–O10 113°, C4–C5–C6 125°, C5–C6–S7 120°, C6–S7–C8 96°, C6–S7–O9 107°, C8–S7–O9 107°, C4–O10–C11 117°, O10–C11–C12 128°